**Geometry (computed, gas phase, Å, at the energy minimum)**

C[Si](C)(C)C1([Si](C)(C)C)C[C@@H](Cl)NCC[C@H](CCO)[C@H]1Cl, C15H33Cl2NOSi2:

Rotational constants (GHz): 0.244, 0.217, 0.172

54
C[Si](C)(C)C1([Si](C)(C)C)C[C@@H](Cl)NCC[C@H](CCO)[C@H]1Cl C15H33Cl2NOSi2
H 2.6488 0.5221 1.9017
C 1.6817 0.8458 2.2896
H 0.5224 -1.3492 -2.4606
H -0.2754 3.3522 2.4958
H 0.4434 -1.5172 1.1937
H -1.6324 3.5044 -2.5911
C -1.2981 -1.3905 2.3935
H -1.2733 -1.0623 -0.9402
H 1.2087 -0.0134 2.7622
Cl 2.8239 -1.6492 -2.6311
H -1.1575 -0.4882 -3.4541
C -0.6305 -1.5906 1.0327
Si -0.4719 1.4447 -1.9850
C -0.2774 -3.2596 -0.8949
C -1.6279 0.4054 -3.0423
Cl -2.5631 0.3110 0.3361
H 0.6489 2.4297 -3.9262
C -1.3917 3.0379 -1.6328
H -2.3266 2.8505 -1.1065
C 1.8114 2.9761 0.2261
H -2.3794 -1.5055 2.3020
H 1.7460 2.4707 -2.5503
H 1.3343 3.6417 -0.4918
Si 0.6564 1.6967 0.9721
H -2.5290 0.1078 -2.5064
H -1.2989 -2.1043 4.4068
C -0.8890 -2.9943 0.4827
H -1.3998 3.1199 1.1533
H 1.5059 0.9694 -3.4434
H 2.1952 3.5938 1.0416
H 1.8815 1.5838 3.0713
O 0.5979 -2.2302 3.5719
H -0.4642 -3.7173 1.1796
N 1.1055 -2.7854 -1.0121
H -1.1201 -0.3721 2.7424
H -1.9667 -3.1838 0.4300
H 2.1031 0.4056 -1.2242
C -0.7298 2.6057 1.8392
H 1.6519 -3.4757 -1.5033
C -0.9966 -0.5314 -0.0332
C 1.4144 -0.2989 -0.7623
C 1.0034 1.8607 -3.0638
H -1.3337 1.9406 2.4551
H 2.6720 2.5140 -0.2596
H -1.9399 1.0192 -3.8909
C 0.1043 0.4823 -0.4129
H -0.2734 -4.3369 -1.0606
C -0.8152 -2.3538 3.4588
H -0.9036 -2.8361 -1.6896
H -1.0895 -3.3809 3.2049
H 0.9059 -2.8358 4.2472
H -0.8125 3.7571 -1.0556
C 1.2885 -1.5103 -1.6977
H 1.9117 -0.6758 0.1321

C[Si](C)(C)[C@@]12[C@@H](CN)CSC[C@@H]1[C@@H]2B(O)O, C10H22BNO2SSi:

Rotational constants (GHz): 0.450, 0.417, 0.328

38
C[Si](C)(C)[C@@]12[C@@H](CN)CSC[C@@H]1[C@@H]2B(O)O C10H22BNO2SSi
H 0.2652 -2.6695 1.7074
C 0.9639 -0.7667 1.8934
H -2.6912 -3.1904 0.7528
O -1.6882 -3.0630 -1.5501
H -2.0288 -3.9191 -1.2892
O -2.3280 -2.3109 0.6407
H 3.2642 -0.0754 -1.9451
H 2.8872 -0.8646 -0.4095
H 0.9598 -0.7523 2.9905
B -1.7597 -2.0856 -0.5928
H -1.1218 -0.7273 1.6475
H 2.4347 1.9468 0.9289
C -1.1804 -0.7063 -1.0027
H -0.5623 1.0174 3.2402
H 0.0354 2.4815 -2.5053
H 0.2938 1.9367 2.0009
C 0.6754 1.6077 -2.6322
C -0.3087 0.1977 -0.1067
H 1.8566 -0.2242 1.5762
H 1.2981 3.0737 0.1829
C -0.2938 -0.0636 1.3961
H 1.8847 -2.5770 1.6125
H -1.6658 1.4095 -1.3767
C -2.7048 0.9020 0.4696
H -3.0253 -0.0175 0.9503
C -0.5208 1.2348 2.1732
H 1.5664 1.9306 -3.1747
H -3.5861 1.3854 0.0512
N 1.0276 -2.1170 1.3352
H 0.1516 0.8909 -3.2652
H -0.8413 -0.7293 -2.0333
H 2.8264 2.7000 -0.6121
C 2.0125 2.2741 -0.0215
S -2.0801 2.0714 1.7170
C -1.6583 0.6697 -0.5871
Si 1.2029 0.8853 -0.9861
H 1.9856 -1.2936 -1.8522
C 2.4536 -0.4620 -1.3239

C[Si](C)(C)[C@@]12[C@@H](CN)CSC[C@H]1[C@@H]2B(O)O, C10H22BNO2SSi:

Rotational constants (GHz): 0.472, 0.373, 0.344

38
C[Si](C)(C)[C@@]12[C@@H](CN)CSC[C@H]1[C@@H]2B(O)O C10H22BNO2SSi
H 0.4127 -1.7195 -1.6827
H 0.6876 -2.7203 0.3662
H 0.4677 2.5221 -0.2875
H -1.4746 0.1384 2.9440
C -0.1248 1.8907 0.3696
C 0.1056 -2.3304 1.2019
O 3.2442 0.7849 0.4936
Si -1.0391 -0.9369 0.6900
C 0.4918 0.4213 -1.4291
H -0.4656 -3.1592 1.6243
H -2.9308 0.1025 1.9511
C 1.0460 -0.8855 -1.9828
H 0.4047 0.7377 2.1934
C -2.3064 -1.6201 -0.5128
H 3.7071 2.5088 2.0709
S -1.8401 2.2172 -1.5665
H 2.6020 -2.0957 -1.3706
H 3.0889 -0.7305 -2.0913
H -1.4403 -0.0553 -2.2649
H 1.0359 -0.8597 -3.0768
N 2.4009 -1.1087 -1.4523
H -2.9956 -0.8443 -0.8509
B 2.3313 1.4235 1.2646
H -2.8938 -2.3792 0.0095
H 0.8124 -1.9887 1.9597
H -2.3442 -1.3702 2.7029
C 0.0865 0.4358 0.0368
C -0.7981 0.8193 -2.1900
H -2.2490 1.7337 0.8160
H 2.8745 0.0682 -0.0605
H -1.7093 3.3948 0.4861
C -1.5427 2.3416 0.2617
C -2.0263 -0.4478 2.2106
H -1.8701 -2.0960 -1.3913
O 2.7544 2.4021 2.1186
H 1.2554 1.1879 -1.5977
H -0.5562 1.1376 -3.2049
C 0.7976 1.0801 1.2411

C[Si](C)(C)[C@@]12[C@H](CN)CSC[C@@H]1[C@@H]2B(O)O, C10H22BNO2SSi:

Rotational constants (GHz): 0.457, 0.366, 0.336

38
C[Si](C)(C)[C@@]12[C@H](CN)CSC[C@@H]1[C@@H]2B(O)O C10H22BNO2SSi
C 2.0592 -0.1777 -2.1587
H 1.1371 -3.2959 -2.1587
H -0.9930 -0.0748 -1.6420
H 2.7733 -0.7735 -2.7309
N -1.1938 2.5864 -2.0671
O -1.2364 1.9595 2.3924
H -2.1786 2.6804 -1.8590
H 2.3295 -2.3970 1.1612
C -0.4015 -1.0119 1.4432
H 0.1180 -1.9447 1.6311
B 0.0700 1.5540 2.2755
S -2.9788 -1.1031 0.4577
H 0.5626 1.8702 -1.2331
Si 1.3081 -1.2283 -0.8034
C -2.4308 0.4800 -0.2025
H -2.5776 1.2350 0.5695
C 0.4716 0.2211 1.5866
C 0.4386 -2.6899 -1.5791
H -3.0910 0.7109 -1.0380
H -1.1269 2.0575 -2.9278
H -0.3627 -2.3722 -2.2475
C -0.4990 1.8911 -0.9889
H 1.3072 0.1908 -2.8580
H -0.0100 -3.3261 -0.8150
H -2.1295 -0.2019 2.4847
O 1.1120 2.2854 2.7811
H 2.5945 0.6826 -1.7546
C 0.0321 -0.2811 0.1963
H 3.3103 -1.0175 0.6611
H -0.6012 2.4971 -0.0879
H 1.5088 -0.0110 1.8027
C 2.6925 -1.8393 0.2970
H 3.3384 -2.5082 -0.2747
H -1.3548 2.7976 2.8418
H -2.0396 -1.9601 2.4487
H 0.8696 3.1073 3.2089
C -0.9757 0.4638 -0.6851
C -1.8524 -1.0563 1.8724

C[Si](C)(C)[C@@]12C[C@@H](Cc3ncsn3)N(C(=O)NC3CC3)CC[C@H]1C2, C17H28N4OSSi:

Rotational constants (GHz): 0.276, 0.158, 0.118

52
C[Si](C)(C)[C@@]12C[C@@H](Cc3ncsn3)N(C(=O)NC3CC3)CC[C@H]1C2 C17H28N4OSSi
H -1.0148 -0.8715 -1.8349
H -0.1022 5.5900 -0.1181
H 0.1614 -3.9807 -0.1054
C -0.3650 4.7317 0.4807
H 1.0986 -1.2876 -1.1974
H 0.4677 -2.9009 3.1977
C 1.7531 3.1918 -4.0460
C 2.6564 1.9905 -3.9392
H 1.8276 -2.0489 1.6611
C -1.4965 1.3380 0.7442
C -1.2273 -0.7352 -0.7704
C -1.0119 2.7242 1.0174
C 0.9046 -1.8700 -0.3034
C -0.6744 0.6693 -0.3583
H -0.0375 -3.2265 -1.7446
C 1.7000 1.2577 -0.8711
Si -1.3756 -2.5358 1.5657
S -0.2888 4.7010 2.1780
H -2.3173 -0.7076 -0.6701
H -2.5406 1.3817 0.4254
H 0.4546 2.6715 -1.6198
O 2.8900 1.0153 -0.7371
H -0.7876 -4.1242 3.3330
H 0.4177 -4.2425 2.0556
N 0.7574 0.7276 -0.0184
H 2.1684 4.1142 -4.4209
C -0.1980 -3.5434 2.6201
H -2.9608 -0.7173 2.2665
H -2.6536 -1.8997 3.5280
H -3.4476 -3.0840 0.3159
C 1.3134 -0.0111 1.1268
H 3.6870 2.0949 -4.2388
H -1.4626 0.7847 1.6754
N -0.8076 3.1405 2.2482
H 2.0975 0.6014 1.5670
H -1.4735 -0.6363 3.2233
H -0.7960 1.2891 -1.2406
C -0.5726 -1.8656 0.0004
H 2.9667 3.2889 -2.1855
N -0.7723 3.5935 -0.0192
H 0.5081 -0.1086 1.8546
H 2.8705 -1.3562 0.4077
H 0.7191 3.0134 -4.2993
C 2.2156 2.7084 -2.7053
H 2.2143 1.0216 -4.1110
C 1.8473 -1.4206 0.7725
N 1.2260 2.0747 -1.8867
H -3.3364 -4.0422 1.7908
C -2.1787 -1.3121 2.7382
H -2.3750 -4.4788 0.3749
C 0.1110 -3.0682 -0.6838
C -2.7596 -3.6401 0.9562

C[Si](C)(C)[C@@]12C[C@H](Cc3ncsn3)N(C(=O)NC3CC3)CC[C@H]1C2, C17H28N4OSSi:

Rotational constants (GHz): 0.259, 0.155, 0.110

52
C[Si](C)(C)[C@@]12C[C@H](Cc3ncsn3)N(C(=O)NC3CC3)CC[C@H]1C2 C17H28N4OSSi
S -5.2598 -2.4170 -0.6285
H 0.9256 2.4632 -1.1581
H -1.5846 -1.6921 0.7609
H 3.9547 -1.0659 -2.2539
H -0.1182 1.9454 4.5170
H -1.5167 -1.6916 -2.2573
C 4.1927 0.5329 -3.7760
H -0.1868 2.0043 0.1004
C 1.8102 1.2308 0.4345
H 0.5346 2.5428 2.9986
H -2.1027 -0.0595 -2.5843
C 0.6392 1.6365 -0.5050
N -3.7772 -2.3907 -1.3428
C 0.3813 1.6419 3.5945
H 1.8127 1.8847 1.3049
H 4.0939 -1.6878 -3.9651
N 1.9627 0.6215 -2.6750
C 1.5291 -0.2068 0.7653
H 1.8601 1.6213 -2.6794
N -4.0572 -0.2149 -0.6071
H -0.4497 -1.4153 4.3786
H -5.9532 -0.2385 0.3115
C 1.5183 -1.0968 1.9625
H -1.6380 0.5450 -0.2196
H 1.7883 -0.7190 2.9397
C -1.0510 -0.2230 -0.7221
H -2.7302 1.7335 3.0194
C -3.2978 -1.1682 -1.2430
H 2.2664 -0.1515 -4.6486
N 0.0851 0.5284 -1.3014
C -5.1735 -0.7679 -0.2143
C 2.7698 0.0646 -3.7156
H -1.8797 -0.4388 4.7275
H -0.1187 -2.0948 -0.1336
C 0.8949 -0.1208 -2.2082
H 1.8077 -2.1253 1.7901
H 1.7113 -0.8227 -0.1083
O 0.7204 -1.2750 -2.5649
H -2.9437 0.7100 1.6000
H 1.3604 1.2483 3.8666
C 3.8697 -0.8614 -3.3097
Si -0.7100 0.4025 2.7046
H -1.9953 2.1882 1.4895
H -1.9184 -1.6347 3.4326
H 2.7700 1.3385 -0.0716
C -1.9606 -0.8119 -1.8058
C 0.2009 -0.5706 1.3763
C -2.2289 1.3383 2.1322
H 4.5065 1.2463 -3.0288
C -1.2917 -0.8897 3.9265
H 4.6381 0.6587 -4.7502
C -0.6610 -1.2755 0.3444